## Conformers, computed (gas phase, atoms numbered as in the SMILES, hydrogens last, machine-learned potential, ±0.1 kcal/mol)

### O=C(CC1CCCC1)c1nsc2c1OCC2

| conformer | shape | energy above the lowest (kcal/mol) |
| --- | --- | --- |
| 1 | O1-C2-C3-C4 9°; C2-C3-C4-C5 -174°; O1-C2-C9-N10 -180° | 0.00 |
| 2 | O1-C2-C3-C4 103°; C2-C3-C4-C5 -59°; O1-C2-C9-N10 174° | 0.15 |
| 3 | O1-C2-C3-C4 76°; C2-C3-C4-C5 64°; O1-C2-C9-N10 176° | 0.37 |
| 4 | O1-C2-C3-C4 -1°; C2-C3-C4-C5 58°; O1-C2-C9-N10 -179° | 1.33 |

### O=C(C[C@@H]1CCC[C@@H]2[C@H](OC(F)(F)F)[C@@H]12)C1CCCCC1

| conformer | shape | energy above the lowest (kcal/mol) |
| --- | --- | --- |
| 1 | O1-C2-C3-C4 80°; C2-C3-C4-C5 -180°; C8-C9-O10-C11 80°; C9-O10-C11-F12 174°; O1-C2-C16-C17 94° | 0.00 |
| 2 | O1-C2-C3-C4 -8°; C2-C3-C4-C5 -70°; C8-C9-O10-C11 -156°; C9-O10-C11-F12 -57°; O1-C2-C16-C17 18° | 0.64 |
| 3 | O1-C2-C3-C4 17°; C2-C3-C4-C5 -175°; C8-C9-O10-C11 -156°; C9-O10-C11-F12 -55°; O1-C2-C16-C17 138° | 0.66 |
| 4 | O1-C2-C3-C4 9°; C2-C3-C4-C5 58°; C8-C9-O10-C11 77°; C9-O10-C11-F12 53°; O1-C2-C16-C17 35° | 0.83 |
| 5 | O1-C2-C3-C4 -13°; C2-C3-C4-C5 -69°; C8-C9-O10-C11 -155°; C9-O10-C11-F12 66°; O1-C2-C16-C17 -140° | 0.91 |